Conformers (computed, gas phase, atoms numbered as in the SMILES, hydrogens last, ±0.4 kJ/mol):

**C(=C\c1cccc2cccnc12)/c1ccccc1**

conformer: shape | energy above the lowest (kJ/mol)
- 1: C1-C2-C3-C4 -23°; C2-C1-C13-C14 171° | 0.00
- 2: C1-C2-C3-C4 -10°; C2-C1-C13-C14 -174° | 0.29
- 3: C1-C2-C3-C4 -177°; C2-C1-C13-C14 -166° | 4.95

**COC(=O)c1ccc2c(c1)S[C@H](Br)C2**

- 1: C1-O2-C3-O4 1°; O2-C3-C5-C6 -179° | 0.00
- 2: C1-O2-C3-O4 0°; O2-C3-C5-C6 1° | 0.26
- 3: C1-O2-C3-O4 -1°; O2-C3-C5-C6 179° | 8.98
- 4: C1-O2-C3-O4 0°; O2-C3-C5-C6 -1° | 9.27

**CP(C)[C@H](CO)Cc1ccccc1**

- 1: C1-P2-C4-C5 -77°; P2-C4-C5-O6 -67°; C4-C5-O6-H23 54°; P2-C4-C7-C8 -178°; C4-C7-C8-C9 -92° | 0.00
- 2: C1-P2-C4-C5 90°; P2-C4-C5-O6 61°; C4-C5-O6-H23 -53°; P2-C4-C7-C8 -168°; C4-C7-C8-C9 71° | 4.15
- 3: C1-P2-C4-C5 -154°; P2-C4-C5-O6 -61°; C4-C5-O6-H23 49°; P2-C4-C7-C8 -59°; C4-C7-C8-C9 105° | 5.91
- 4: C1-P2-C4-C5 92°; P2-C4-C5-O6 61°; C4-C5-O6-H23 -53°; P2-C4-C7-C8 -67°; C4-C7-C8-C9 -58° | 6.08
- 5: C1-P2-C4-C5 -155°; P2-C4-C5-O6 -59°; C4-C5-O6-H23 -176°; P2-C4-C7-C8 -176°; C4-C7-C8-C9 -102° | 7.58